Vibrations (calculated, isolated molecules, harmonic):

**O=C(Nc1conn1)[C@H]1CC[C@](Cl)(NCc2nnno2)O1, C9H10ClN7O4**

Harmonic vibrations (cm^-1): 16, 28, 32, 38, 51, 70, 89, 112, 129, 160, 178, 193, 238, 264, 283, 327, 339, 352, 362, 374, 432, 505, 520, 571, 597, 633, 639, 656, 671, 703, 706, 709, 728, 733, 743, 807, 820, 832, 862, 906, 925, 975, 984, 995, 1021, 1026, 1042, 1055, 1067, 1092, 1097, 1121, 1156, 1177, 1201, 1229, 1253, 1265, 1280, 1293, 1313, 1324, 1350, 1351, 1373, 1394, 1412, 1438, 1449, 1486, 1505, 1508, 1519, 1581, 1603, 1667, 1750, 3004, 3065, 3087, 3090, 3094, 3152, 3158, 3329, 3538, 3599
Zero-point energy: 6.001 eV
Entropy at 298.15 K (vibrations below 60 cm^-1 counted as 60): 589.9 J/(mol K)
Rotational constants (GHz): 0.677, 0.114, 0.105

**O=C(Nc1conn1)Nc1ncc2cnccc2n1, C10H7N7O2**

Harmonic vibrations (cm^-1): 34, 47, 61, 83, 94, 159, 167, 177, 233, 298, 350, 357, 384, 392, 413, 467, 540, 574, 576, 628, 630, 636, 674, 686, 717, 744, 753, 769, 801, 814, 815, 824, 851, 854, 944, 957, 982, 993, 1001, 1009, 1050, 1051, 1072, 1119, 1172, 1235, 1247, 1264, 1285, 1301, 1340, 1351, 1378, 1410, 1416, 1429, 1461, 1530, 1537, 1596, 1620, 1634, 1666, 1680, 1774, 3153, 3160, 3191, 3215, 3332, 3434, 3626
Zero-point energy: 4.973 eV
Entropy at 298.15 K (vibrations below 60 cm^-1 counted as 60): 504.5 J/(mol K)
Rotational constants (GHz): 0.821, 0.196, 0.158

**O=C(Nc1csc(C#Cc2nc(Br)no2)c1)c1ccccc1, C15H8BrN3O2S**

Harmonic vibrations (cm^-1): 16, 16, 20, 42, 44, 64, 76, 116, 129, 159, 171, 208, 225, 275, 290, 308, 347, 359, 405, 409, 415, 436, 477, 488, 501, 539, 547, 605, 624, 626, 671, 672, 701, 716, 722, 747, 766, 789, 808, 839, 862, 876, 922, 925, 945, 991, 995, 996, 1014, 1018, 1026, 1048, 1101, 1118, 1170, 1176, 1192, 1203, 1216, 1276, 1287, 1308, 1330, 1354, 1395, 1459, 1482, 1490, 1529, 1574, 1584, 1618, 1630, 1652, 1740, 2287, 3174, 3189, 3199, 3209, 3214, 3215, 3289, 3650
Zero-point energy: 5.474 eV
Entropy at 298.15 K (vibrations below 60 cm^-1 counted as 60): 609.0 J/(mol K)
Rotational constants (GHz): 0.558, 0.047, 0.044

**O=C(Nc1csc([C@H](O)c2nn[nH]n2)c1)NC1CCCC1, C12H16N6O2S**

Harmonic vibrations (cm^-1): 12, 20, 26, 36, 42, 60, 69, 77, 85, 134, 143, 186, 210, 227, 265, 297, 317, 334, 354, 377, 408, 425, 453, 468, 478, 542, 596, 601, 636, 655, 680, 689, 721, 734, 748, 769, 778, 796, 810, 824, 847, 875, 884, 898, 912, 922, 940, 988, 1023, 1024, 1033, 1059, 1060, 1088, 1097, 1101, 1137, 1148, 1187, 1190, 1195, 1216, 1228, 1245, 1250, 1253, 1262, 1282, 1314, 1317, 1323, 1327, 1350, 1357, 1381, 1391, 1398, 1424, 1449, 1488, 1492, 1500, 1504, 1513, 1527, 1546, 1556, 1613, 1760, 3049, 3051, 3057, 3064, 3088, 3094, 3107, 3115, 3119, 3124, 3218, 3246, 3610, 3640, 3658, 3809
Zero-point energy: 7.997 eV
Entropy at 298.15 K (vibrations below 60 cm^-1 counted as 60): 615.8 J/(mol K)
Rotational constants (GHz): 0.358, 0.225, 0.166

**O=C(Nc1csc2ncccc12)[C@H]1C[C@H]2CCS[C@@H]2N1, C14H15N3OS2**

Harmonic vibrations (cm^-1): 18, 26, 51, 56, 86, 108, 149, 184, 200, 212, 243, 272, 287, 310, 352, 412, 430, 458, 466, 487, 500, 509, 529, 563, 585, 619, 638, 680, 695, 714, 721, 759, 768, 781, 800, 809, 811, 843, 871, 903, 921, 942, 956, 960, 970, 990, 1003, 1033, 1059, 1064, 1085, 1093, 1118, 1140, 1147, 1157, 1164, 1174, 1202, 1211, 1242, 1265, 1281, 1286, 1287, 1292, 1304, 1310, 1321, 1354, 1366, 1406, 1413, 1414, 1445, 1493, 1500, 1507, 1507, 1509, 1575, 1619, 1626, 1751, 2999, 3016, 3051, 3074, 3076, 3080, 3108, 3135, 3137, 3178, 3206, 3228, 3236, 3503, 3527
Zero-point energy: 7.558 eV
Entropy at 298.15 K (vibrations below 60 cm^-1 counted as 60): 551.2 J/(mol K)
Rotational constants (GHz): 0.738, 0.129, 0.116

**O=C(Nc1csc2ncccc12)[C@H]1C[C@@H]2CCS[C@H]2N1, C14H15N3OS2**

Harmonic vibrations (cm^-1): 17, 24, 47, 72, 82, 101, 146, 180, 213, 221, 235, 278, 310, 324, 347, 412, 428, 451, 465, 496, 500, 510, 513, 562, 568, 623, 635, 670, 685, 713, 734, 764, 773, 809, 811, 812, 813, 836, 862, 902, 920, 924, 953, 958, 970, 988, 988, 1007, 1048, 1059, 1086, 1092, 1112, 1142, 1150, 1154, 1163, 1180, 1202, 1206, 1249, 1254, 1276, 1280, 1290, 1306, 1310, 1317, 1327, 1348, 1385, 1390, 1415, 1428, 1441, 1493, 1495, 1506, 1509, 1556, 1583, 1616, 1630, 1742, 2996, 3015, 3052, 3059, 3077, 3087, 3109, 3136, 3136, 3168, 3179, 3210, 3276, 3520, 3568
Zero-point energy: 7.562 eV
Entropy at 298.15 K (vibrations below 60 cm^-1 counted as 60): 549.2 J/(mol K)
Rotational constants (GHz): 0.486, 0.177, 0.142